Conformers (computed, isolated molecules, atoms numbered as in the SMILES, hydrogens last, machine-learned potential, ±0.4 kJ/mol)

**C=C[C@H]1CCC[C@H](CCO)[C@H]1C#Cc1c[nH]nn1**

conformer: shape | relative energy (kJ/mol)
1: C1-C2-C3-C4 117°; C6-C7-C8-C9 73°; C7-C8-C9-O10 60°; C8-C9-O10-H34 59°; C2 on C3 axial; C8 on C7 equatorial; C12 on C11 equatorial | 0.0
2: C1-C2-C3-C4 120°; C6-C7-C8-C9 173°; C7-C8-C9-O10 -177°; C8-C9-O10-H34 59°; C2 on C3 equatorial; C8 on C7 axial; C12 on C11 axial | 3.2
3: C1-C2-C3-C4 15°; C6-C7-C8-C9 -68°; C7-C8-C9-O10 179°; C8-C9-O10-H34 63°; C2 on C3 axial; C8 on C7 equatorial; C12 on C11 equatorial | 3.6
4: C1-C2-C3-C4 -1°; C6-C7-C8-C9 65°; C7-C8-C9-O10 173°; C8-C9-O10-H34 177°; C2 on C3 equatorial; C8 on C7 axial; C12 on C11 axial | 5.6
5: C1-C2-C3-C4 15°; C6-C7-C8-C9 60°; C7-C8-C9-O10 169°; C8-C9-O10-H34 55°; C2 on C3 axial; C8 on C7 equatorial; C12 on C11 equatorial | 7.3

**C=C[C@H]1CCC[C@H](CCO)[C@@H]1C#Cc1c[nH]nn1**

1: C1-C2-C3-C4 -2°; C6-C7-C8-C9 172°; C7-C8-C9-O10 -54°; C8-C9-O10-H34 146°; C2 on C3 equatorial; C8 on C7 axial; C12 on C11 equatorial; hydrogen bond O10-H···N18 2.11 Å | 0.0
2: C1-C2-C3-C4 15°; C6-C7-C8-C9 -176°; C7-C8-C9-O10 -54°; C8-C9-O10-H34 -175°; C2 on C3 axial; C8 on C7 equatorial; C12 on C11 axial | 2.6
3: C1-C2-C3-C4 14°; C6-C7-C8-C9 65°; C7-C8-C9-O10 59°; C8-C9-O10-H34 179°; C2 on C3 axial; C8 on C7 equatorial; C12 on C11 axial | 5.1
4: C1-C2-C3-C4 13°; C6-C7-C8-C9 180°; C7-C8-C9-O10 -172°; C8-C9-O10-H34 -60°; C2 on C3 axial; C8 on C7 equatorial; C12 on C11 axial | 6.1
5: C1-C2-C3-C4 123°; C6-C7-C8-C9 68°; C7-C8-C9-O10 175°; C8-C9-O10-H34 60°; C2 on C3 axial; C8 on C7 equatorial; C12 on C11 axial | 7.5

**C=C[C@H]1CCC[C@@](CO)(C(=O)O)[C@H]1NN**

1: C1-C2-C3-C4 129°; C6-C7-C8-O9 177°; C7-C8-O9-H28 -72°; C6-C7-C10-O11 -103°; C7-C10-O12-H29 12°; C2 on C3 equatorial; C8 on C7 axial; C10 on C7 equatorial; N14 on C13 axial; hydrogen bond O9-H···O11 2.15 Å | 0.0
2: C1-C2-C3-C4 -11°; C6-C7-C8-O9 51°; C7-C8-O9-H28 62°; C6-C7-C10-O11 -100°; C7-C10-O12-H29 9°; C2 on C3 equatorial; C8 on C7 axial; C10 on C7 equatorial; N14 on C13 axial; hydrogen bond O9-H···O11 1.96 Å | 2.3
3: C1-C2-C3-C4 -3°; C6-C7-C8-O9 -163°; C7-C8-O9-H28 -61°; C6-C7-C10-O11 9°; C7-C10-O12-H29 178°; C2 on C3 equatorial; C8 on C7 axial; C10 on C7 equatorial; N14 on C13 axial | 12.2
4: C1-C2-C3-C4 121°; C6-C7-C8-O9 52°; C7-C8-O9-H28 164°; C6-C7-C10-O11 109°; C7-C10-O12-H29 -10°; C2 on C3 axial; C8 on C7 equatorial; C10 on C7 axial; N14 on C13 equatorial; hydrogen bond O12-H···O9 1.76 Å; hydrogen bond N14-H···O11 2.24 Å | 18.1
5: C1-C2-C3-C4 129°; C6-C7-C8-O9 63°; C7-C8-O9-H28 94°; C6-C7-C10-O11 5°; C7-C10-O12-H29 179°; C2 on C3 axial; C8 on C7 equatorial; C10 on C7 axial; N14 on C13 equatorial | 18.3